## Calculated isomers of C9H22Si2 (gas phase, 298.15 K, ±0.5 kcal/mol)

isomer,enthalpy above the lowest of these (kcal/mol)
C[Si](C)(C)[C@H]1CC[C@H]([SiH3])CC1,16.5
C[Si](C)(C)[C@@H]1C[C@H]1[Si](C)(C)C,6.9
C[Si](C)(C)/C=C/C[Si](C)(C)C,0.0